Computed effects of one substituent (isolated molecules, 298.15 K, machine-learned potential, ±0.5 kcal/mol):

Addition of hydrogen cyanide to the carbonyl group with C#N

substituent: molecule, product, reaction enthalpy (kcal/mol)
- methoxy: COCC(CC=O)c1ccc(OC)cc1, COCC(CC(O)C#N)c1ccc(OC)cc1, -16.4
- H: COc1ccc(C(C)CC=O)cc1, COc1ccc(C(C)CC(O)C#N)cc1, -15.4
- methoxymethyl: COCCC(CC=O)c1ccc(OC)cc1, COCCC(CC(O)C#N)c1ccc(OC)cc1, -15.1
- cyclobutyl: COc1ccc(C(CC=O)CC2CCC2)cc1, COc1ccc(C(CC(O)C#N)CC2CCC2)cc1, -14.5
- mercapto: COc1ccc(C(CS)CC=O)cc1, COc1ccc(C(CS)CC(O)C#N)cc1, -14.4
- 2-thienyl: COc1ccc(C(CC=O)Cc2cccs2)cc1, COc1ccc(C(Cc2cccs2)CC(O)C#N)cc1, -14.1
- isopropenyl: C=C(C)CC(CC=O)c1ccc(OC)cc1, C=C(C)CC(CC(O)C#N)c1ccc(OC)cc1, -13.7
- hydroxy: COc1ccc(C(CO)CC=O)cc1, COc1ccc(C(CO)CC(O)C#N)cc1, -13.7

Bond dissociation enthalpy

substituent: molecule, product, bond dissociation enthalpy (kcal/mol)
- methyl: CSCC(C)C=O, [CH2]SC + C[CH]C=O, 70.6
- allyl: C=CCC(C=O)CSC, C=CC[CH]C=O + [CH2]SC, 71.4
- methoxycarbonyl: COC(=O)C(C=O)CSC, COC(=O)[CH]C=O + [CH2]SC, 72.1
- fluoro: CSCC(F)C=O, [CH2]SC + O=C[CH]F, 73.4
- 2-oxopropyl: CSCC(C=O)CC(C)=O, [CH2]SC + CC(=O)C[CH]C=O, 73.5
- H: CSCCC=O, [CH2]SC + [CH2]C=O, 74.6

substituent: molecule, product, bond dissociation enthalpy (kcal/mol)
- tert-butyl: CN(C)c1cscc1C(C)(C)C, CN(C)c1cs[c]c1C(C)(C)C + [H], 116.5
- aminomethyl: CN(C)c1cscc1CN, CN(C)c1cs[c]c1CN + [H], 117.2
- acetoxy: CC(=O)Oc1cscc1N(C)C, CC(=O)Oc1[c]scc1N(C)C + [H], 117.5
- formyl: CN(C)c1cscc1C=O, CN(C)c1cs[c]c1C=O + [H], 117.8
- mercapto: CN(C)c1cscc1S, CN(C)c1cs[c]c1S + [H], 118.1
- hydroxy: CN(C)c1cscc1O, CN(C)c1cs[c]c1O + [H], 119.3
- carboxy: CN(C)c1cscc1C(=O)O, CN(C)c1cs[c]c1C(=O)O + [H], 119.7
- methylsulfonyl: CN(C)c1cscc1S(C)(=O)=O, CN(C)c1cs[c]c1S(C)(=O)=O + [H], 119.7